## Enthalpies of homolysis, calculated (gas phase, 298.15 K, ±0.5 kcal/mol)

### O=[N+]([O-])C(O)S

bond  radicals formed            enthalpy of homolysis (kcal/mol)
C-O   O=[N+]([O-])[CH]S + [OH]   85.4
C-S   O=[N+]([O-])[CH]O + [SH]   60.4
C-H   O=[N+]([O-])[C](O)S + [H]  81.4
O-H   [O]C(S)[N+](=O)[O-] + [H]  105.3
S-H   O=[N+]([O-])C(O)[S] + [H]  89.8
C-N   O=[N+][O-] + O[CH]S        53.7

### CSc1ccc(C(=O)O)s1

bond  radicals formed              enthalpy of homolysis (kcal/mol)
C-S   [CH3] + O=C(O)c1ccc([S])s1   62.8
C-S   C[S] + O=C(O)c1cc[c]s1       90.3
C-C   CSc1cc[c]s1 + O=[C]O         110.1
C-O   CSc1ccc([C]=O)s1 + [OH]      107.3
C-H   [CH2]Sc1ccc(C(=O)O)s1 + [H]  94.3
C-H   CSc1[c]cc(C(=O)O)s1 + [H]    116.5
C-H   CSc1c[c]c(C(=O)O)s1 + [H]    116.5
O-H   CSc1ccc(C([O])=O)s1 + [H]    110.4

### CCCC(CCCc1ccccc1)OC

bond  radicals formed                 enthalpy of homolysis (kcal/mol)
C-C   [CH3] + [CH2]CC(CCCc1ccccc1)OC  88.9
C-C   [CH2]C + [CH2]C(CCCc1ccccc1)OC  88.1
C-C   [CH2]CC + CO[CH]CCCc1ccccc1     84.7
C-C   CCC[CH]OC + [CH2]CCc1ccccc1     85.0
C-C   [CH2]C(CCC)OC + [CH2]Cc1ccccc1  89.4
C-C   [CH2]CC(CCC)OC + [CH2]c1ccccc1  76.8
C-C   [CH2]CCC(CCC)OC + [c]1ccccc1    102.7
C-O   CCC[CH]CCCc1ccccc1 + C[O]       85.6
C-O   CCCC([O])CCCc1ccccc1 + [CH3]    83.2
C-H   [CH2]CCC(CCCc1ccccc1)OC + [H]   101.2
C-H   C[CH]CC(CCCc1ccccc1)OC + [H]    98.0
C-H   CC[CH]C(CCCc1ccccc1)OC + [H]    98.3
C-H   CCC[C](CCCc1ccccc1)OC + [H]     93.7
C-H   CCCC([CH]CCc1ccccc1)OC + [H]    97.3
C-H   CCCC(C[CH]Cc1ccccc1)OC + [H]    98.6
C-H   CCCC(CC[CH]c1ccccc1)OC + [H]    88.2
C-H   CCCC(CCCc1[c]cccc1)OC + [H]     112.2
C-H   CCCC(CCCc1c[c]ccc1)OC + [H]     112.4
C-H   CCCC(CCCc1cc[c]cc1)OC + [H]     112.9
C-H   [CH2]OC(CCC)CCCc1ccccc1 + [H]   94.9

### c1cncc(CNc2ccc3c4c(ncc3c2)NCC4)c1

bond  radicals formed                             enthalpy of homolysis (kcal/mol)
C-C   [c]1cccnc1 + [CH2]Nc1ccc2c3c(ncc2c1)NCC3    94.4
C-N   [CH2]c1cccnc1 + [NH]c1ccc2c3c(ncc2c1)NCC3   57.7
C-N   [NH]Cc1cccnc1 + [c]1ccc2c3c(ncc2c1)NCC3     101.4
C-H   [c]1cncc(CNc2ccc3c4c(ncc3c2)NCC4)c1 + [H]   112.9
C-H   [c]1ccc(CNc2ccc3c4c(ncc3c2)NCC4)cn1 + [H]   107.6
C-H   [c]1ncccc1CNc1ccc2c3c(ncc2c1)NCC3 + [H]     106.4
C-H   [CH](Nc1ccc2c3c(ncc2c1)NCC3)c1cccnc1 + [H]  80.1
N-H   c1cncc(C[N]c2ccc3c4c(ncc3c2)NCC4)c1 + [H]   85.7
C-H   [c]1cc2c3c(ncc2cc1NCc1cccnc1)NCC3 + [H]     112.5
C-H   [c]1cc(NCc2cccnc2)cc2cnc3c(c12)CCN3 + [H]   113.1
C-H   [c]1nc2c(c3ccc(NCc4cccnc4)cc13)CCN2 + [H]   107.4
C-H   [c]1c(NCc2cccnc2)ccc2c3c(ncc12)NCC3 + [H]   113.3
N-H   c1cncc(CNc2ccc3c4c(ncc3c2)[N]CC4)c1 + [H]   84.9
C-H   [CH]1Cc2c(ncc3cc(NCc4cccnc4)ccc23)N1 + [H]  90.1
C-H   [CH]1CNc2ncc3cc(NCc4cccnc4)ccc3c21 + [H]    80.6
C-H   [c]1ccncc1CNc1ccc2c3c(ncc2c1)NCC3 + [H]     112.2

### C=CC1C=C(C(N)=O)C1

bond  radicals formed              enthalpy of homolysis (kcal/mol)
C-C   [CH]=C + NC(=O)C1=C[CH]C1    89.5
C-C   C=CC1C=[C]C1 + N[C]=O        100.7
C-N   C=CC1C=C([C]=O)C1 + [NH2]    98.1
C-H   [CH]=CC1C=C(C(N)=O)C1 + [H]  111.4
C-H   C=[C]C1C=C(C(N)=O)C1 + [H]   108.7
C-H   C=C[C]1C=C(C(N)=O)C1 + [H]   77.3
C-H   C=CC1[C]=C(C(N)=O)C1 + [H]   110.8
N-H   C=CC1C=C(C([NH])=O)C1 + [H]  111.3
C-H   C=CC1[CH]C(C(N)=O)=C1 + [H]  92.2

### Sc1cc(Cl)ccn1

bond  radicals formed        enthalpy of homolysis (kcal/mol)
C-S   [SH] + Clc1c[c]ncc1    85.0
C-Cl  Sc1c[c]ccn1 + [Cl]     96.0
S-H   [S]c1cc(Cl)ccn1 + [H]  86.8
C-H   Sc1[c]c(Cl)ccn1 + [H]  115.3
C-H   Sc1cc(Cl)[c]cn1 + [H]  116.0
C-H   Sc1cc(Cl)c[c]n1 + [H]  108.2

### O=C(O)CNC(=O)Cc1ccccc1

bond  radicals formed                   enthalpy of homolysis (kcal/mol)
C-O   O=[C]CNC(=O)Cc1ccccc1 + [OH]      109.7
C-C   O=[C]O + [CH2]NC(=O)Cc1ccccc1     85.6
C-N   [CH2]C(=O)O + [NH]C(=O)Cc1ccccc1  92.8
C-N   [NH]CC(=O)O + O=[C]Cc1ccccc1      98.1
C-C   O=[C]NCC(=O)O + [CH2]c1ccccc1     77.0
C-C   [CH2]C(=O)NCC(=O)O + [c]1ccccc1   99.6
O-H   [O]C(=O)CNC(=O)Cc1ccccc1 + [H]    110.6
C-H   O=C(O)[CH]NC(=O)Cc1ccccc1 + [H]   83.6
N-H   O=C(O)C[N]C(=O)Cc1ccccc1 + [H]    111.4
C-H   O=C(O)CNC(=O)[CH]c1ccccc1 + [H]   88.0
C-H   O=C(O)CNC(=O)Cc1[c]cccc1 + [H]    112.6
C-H   O=C(O)CNC(=O)Cc1c[c]ccc1 + [H]    112.6
C-H   O=C(O)CNC(=O)Cc1cc[c]cc1 + [H]    112.8

### Cc1ccc(C=CCl)cc1

bond  radicals formed             enthalpy of homolysis (kcal/mol)
C-C   [CH3] + ClC=Cc1cc[c]cc1     103.7
C-C   Cc1cc[c]cc1 + [CH]=CCl      117.3
C-Cl  [CH]=Cc1ccc(C)cc1 + [Cl]    94.6
C-H   [CH2]c1ccc(C=CCl)cc1 + [H]  88.0
C-H   Cc1[c]cc(C=CCl)cc1 + [H]    112.7
C-H   Cc1c[c]c(C=CCl)cc1 + [H]    112.9
C-H   Cc1ccc([C]=CCl)cc1 + [H]    103.4
C-H   Cc1ccc(C=[C]Cl)cc1 + [H]    108.5